## Reaction enthalpies from bond strengths, computed (isolated molecules, 298.15 K, bond dissociation enthalpies in kcal/mol, ±0.5 kcal/mol)

N#CCNC(=O)NCS + methane (C) -> CNCS + N#CCNC=O; broken N-C in N#CCNC(=O)NCS 96.0, C-H in methane (C) 104.7; formed N-C in CNCS 82.6, C-H in N#CCNC=O 95.2; ΔH 200.7 - 177.8 = 22.9 kcal/mol